# Bond strengths of CN(C)c1c(O)ccc(OC(F)C=O)c1S (computed, isolated molecules, 298.15 K, machine-learned potential, ±0.6 kcal/mol)

{"bond": "C-O", "radicals_formed": "CN(C)c1c(O)ccc([O])c1S + O=C[CH]F", "bond_dissociation_enthalpy_kcal_per_mol": 50.0}
{"bond": "C-N", "radicals_formed": "methyl radical, [CH3] + C[N]c1c(O)ccc(OC(F)C=O)c1S", "bond_dissociation_enthalpy_kcal_per_mol": 66.1}
{"bond": "C-C", "radicals_formed": "CN(C)c1c(O)ccc(O[CH]F)c1S + formyl radical, [CH]=O", "bond_dissociation_enthalpy_kcal_per_mol": 81.2}
{"bond": "S-H", "radicals_formed": "CN(C)c1c(O)ccc(OC(F)C=O)c1[S] + hydrogen atom, [H]", "bond_dissociation_enthalpy_kcal_per_mol": 81.7}
{"bond": "O-H", "radicals_formed": "CN(C)c1c([O])ccc(OC(F)C=O)c1S + hydrogen atom, [H]", "bond_dissociation_enthalpy_kcal_per_mol": 86.8}
{"bond": "C-S", "radicals_formed": "CN(C)c1[c]c(OC(F)C=O)ccc1O + sulfanyl radical, [SH]", "bond_dissociation_enthalpy_kcal_per_mol": 88.1}
{"bond": "C-H", "radicals_formed": "CN(C)c1c(O)ccc(O[C](F)C=O)c1S + hydrogen atom, [H]", "bond_dissociation_enthalpy_kcal_per_mol": 88.3}
{"bond": "C-H", "radicals_formed": "CN(C)c1c(O)ccc(OC(F)[C]=O)c1S + hydrogen atom, [H]", "bond_dissociation_enthalpy_kcal_per_mol": 91.6}
{"bond": "C-H", "radicals_formed": "[CH2]N(C)c1c(O)ccc(OC(F)C=O)c1S + hydrogen atom, [H]", "bond_dissociation_enthalpy_kcal_per_mol": 92.9}
{"bond": "C-O", "radicals_formed": "CN(C)c1c(S)[c]ccc1O + [O]C(F)C=O", "bond_dissociation_enthalpy_kcal_per_mol": 96.7}
{"bond": "C-N", "radicals_formed": "C[N]C + O=CC(F)Oc1ccc(O)[c]c1S", "bond_dissociation_enthalpy_kcal_per_mol": 97.0}
{"bond": "C-F", "radicals_formed": "CN(C)c1c(O)ccc(O[CH]C=O)c1S + fluorine atom, [F]", "bond_dissociation_enthalpy_kcal_per_mol": 101.6}
{"bond": "C-O", "radicals_formed": "CN(C)c1[c]ccc(OC(F)C=O)c1S + hydroxyl radical, [OH]", "bond_dissociation_enthalpy_kcal_per_mol": 111.6}
{"bond": "C-H", "radicals_formed": "CN(C)c1c(O)c[c]c(OC(F)C=O)c1S + hydrogen atom, [H]", "bond_dissociation_enthalpy_kcal_per_mol": 114.2}
{"bond": "C-H", "radicals_formed": "CN(C)c1c(O)[c]cc(OC(F)C=O)c1S + hydrogen atom, [H]", "bond_dissociation_enthalpy_kcal_per_mol": 115.5}